Calculated positions (Å), relaxed positions (Å), forces (eV/Å, ±0.009) and work on the way back, half of force times distance (eV), a distorted molecule. Atoms in the order of the SMILES, hydrogens last

## C=C[C@@H](S/C=C\C(C)=O)C1CCC1

| atom | x (Å) | y (Å) | z (Å) | x0 (Å) | y0 (Å) | z0 (Å) | Fx (eV/Å) | Fy (eV/Å) | Fz (eV/Å) | work (eV) |
| --- | --- | --- | --- | --- | --- | --- | --- | --- | --- | --- |
| C1 | -2.930 | 0.637 | -0.951 | -2.914 | 0.626 | -0.925 | 3.951 | -0.868 | 4.163 | 0.091 |
| C2 | -1.613 | 0.540 | -1.319 | -1.602 | 0.639 | -1.160 | -1.361 | 1.370 | 6.896 | 0.609 |
| C3 | -0.641 | 0.669 | -0.072 | -0.570 | 0.622 | -0.084 | 3.117 | -2.145 | -5.395 | 0.193 |
| S4 | 0.585 | -0.876 | -0.218 | 0.500 | -0.857 | -0.210 | -1.192 | 0.364 | 0.166 | 0.055 |
| C5 | -0.662 | -2.212 | -0.059 | -0.690 | -2.103 | 0.036 | -2.862 | 33.811 | -5.305 | 1.631 |
| C6 | -0.573 | -3.245 | 0.150 | -0.526 | -3.437 | 0.114 | 3.506 | -38.861 | 5.686 | 3.711 |
| C7 | 0.803 | -4.340 | 0.081 | 0.710 | -4.236 | 0.015 | -2.739 | 3.757 | -0.391 | 0.336 |
| C8 | 2.061 | -3.690 | -0.168 | 2.035 | -3.554 | -0.201 | -3.618 | 8.285 | -1.198 | 0.630 |
| O9 | 0.669 | -5.508 | 0.108 | 0.637 | -5.449 | 0.109 | -0.829 | -1.886 | 0.367 | -0.042 |
| C10 | 0.349 | 1.789 | -0.148 | 0.351 | 1.825 | -0.154 | -1.700 | 2.868 | 3.151 | 0.040 |
| C11 | -0.359 | 3.230 | 0.136 | -0.267 | 3.213 | 0.127 | 3.524 | -0.964 | 1.002 | 0.166 |
| C12 | 1.015 | 3.627 | 0.994 | 1.038 | 3.587 | 0.862 | 0.905 | -3.127 | -12.359 | 0.889 |
| C13 | 1.376 | 2.239 | 1.124 | 1.340 | 2.078 | 1.006 | -0.141 | -7.316 | -0.913 | 0.645 |
| H14 | -3.283 | 0.579 | 0.198 | -3.301 | 0.598 | 0.085 | 0.994 | 0.170 | -2.994 | 0.162 |
| H15 | -3.594 | 0.685 | -1.669 | -3.631 | 0.648 | -1.733 | -3.744 | 0.232 | -3.203 | 0.167 |
| H16 | -1.141 | 0.713 | -2.202 | -1.228 | 0.661 | -2.178 | 0.704 | 0.042 | -2.751 | -0.065 |
| H17 | -1.059 | 0.572 | 0.827 | -1.051 | 0.597 | 0.897 | -2.028 | -0.318 | 3.398 | 0.107 |
| H18 | -1.615 | -1.716 | 0.027 | -1.697 | -1.713 | 0.119 | -0.385 | 0.327 | -0.519 | -0.008 |
| H19 | -1.409 | -4.141 | 0.186 | -1.413 | -4.038 | 0.268 | 1.494 | 2.740 | 0.270 | 0.149 |
| H20 | 2.235 | -2.860 | 0.591 | 2.238 | -2.851 | 0.607 | -0.132 | -1.117 | -0.738 | -0.011 |
| H21 | 2.031 | -3.055 | -1.187 | 2.024 | -2.985 | -1.131 | -0.003 | -1.667 | 2.068 | 0.000 |
| H22 | 2.731 | -4.349 | -0.148 | 2.814 | -4.310 | -0.240 | 5.833 | -4.979 | -0.113 | 0.150 |
| H23 | 0.752 | 1.842 | -1.119 | 0.877 | 1.832 | -1.112 | 1.152 | 0.021 | -0.979 | 0.068 |
| H24 | -0.705 | 3.704 | -0.750 | -0.576 | 3.815 | -0.724 | 0.095 | 0.994 | -0.538 | 0.054 |
| H25 | -1.112 | 3.209 | 0.858 | -1.103 | 3.124 | 0.822 | -1.480 | -0.521 | 0.967 | -0.002 |
| H26 | 1.047 | 4.137 | 1.749 | 0.957 | 4.178 | 1.771 | -0.233 | 5.835 | 7.927 | 0.217 |
| H27 | 1.812 | 4.006 | 0.180 | 1.746 | 4.067 | 0.189 | -1.812 | -0.050 | 1.781 | 0.066 |
| H28 | 0.980 | 1.709 | 2.070 | 0.941 | 1.680 | 1.939 | 0.436 | 0.847 | -1.331 | 0.066 |
| H29 | 2.380 | 1.656 | 0.873 | 2.366 | 1.743 | 0.886 | -1.452 | 2.154 | 0.883 | 0.110 |

Sum of the work: 10.185 eV. Energy above the relaxed shape: 9.230 eV